Electron affinities of radicals (calculated, isolated molecules, 298.15 K, ±0.7 kcal/mol):

radical                                  anion                                     electron affinity (kcal/mol)
CNc1c(C)nsc1NC(=O)c1cc(Cl)cc(N[NH])c1OC  CNc1c(C)nsc1NC(=O)c1cc(Cl)cc(N[NH-])c1OC  31.1
C[N]c1c(F)n[nH]c1N(C)c1ccc2c(c1)CCC2     C[N-]c1c(F)n[nH]c1N(C)c1ccc2c(c1)CCC2     31.7
C[N]c1c(F)coc1F                          C[N-]c1c(F)coc1F                          33.0
CNc1c(CSC2CCCCOC2)cccc1N[O]              CNc1c(CSC2CCCCOC2)cccc1N[O-]              33.7
CNc1c(CSC2CCCCOC2)cccc1[N]O              CNc1c(CSC2CCCCOC2)cccc1[N-]O              39.3
C[N]c1c(C)nsc1NC(=O)c1cc(Cl)cc(NN)c1OC   C[N-]c1c(C)nsc1NC(=O)c1cc(Cl)cc(NN)c1OC   41.0
C[N]c1c(CSC2CCCCOC2)cccc1NO              C[N-]c1c(CSC2CCCCOC2)cccc1NO              47.1
CNc1c(C)nsc1NC(=O)c1cc(Cl)cc([N]N)c1OC   CNc1c(C)nsc1NC(=O)c1cc(Cl)cc([N-]N)c1OC   48.0
CNC1=C(N(C)c2ccc3c(c2)CCC3)[N]N=C1F      CNc1c(F)n[n-]c1N(C)c1ccc2c(c1)CCC2        54.7
CNc1c(C)nsc1[N]C(=O)c1cc(Cl)cc(NN)c1OC   CNc1c(C)nsc1[N-]C(=O)c1cc(Cl)cc(NN)c1OC   65.2
C[N]c1c(Cl)cc2cc3ncncc3cc2c1C(N)=O       C[N-]c1c(Cl)cc2cc3ncncc3cc2c1C(N)=O       66.0
CNc1c(Cl)cc2cc3ncncc3cc2c1C([NH])=O      CNc1c(Cl)cc2cc3ncncc3cc2c1C([NH-])=O      85.4